Calculated proton affinities (isolated molecules, 298.15 K, ±0.02 eV)

CC(=O)Oc1cccc(C(=O)CC#N)c1

| ion formed | atom | proton affinity (eV) |
| --- | --- | --- |
| CC(=[OH+])Oc1cccc(C(=O)CC#N)c1 | O | 8.745 |
| CC(=O)Oc1cccc(C(=[OH+])CC#N)c1 | O | 8.567 |
| CC(=O)Oc1cccc(C(=O)CC#[NH+])c1 | N | 8.394 |

CC(=O)OOCc1ccco1

| ion formed | atom | proton affinity (eV) |
| --- | --- | --- |
| CC(=[OH+])OOCc1ccco1 | O | 8.816 |
| CC(=O)O[OH+]Cc1ccco1 | O | 8.312 |